Computed positions (Å), displacements from the relaxed shape (Å), forces (kJ/mol/Å, ±0.9) and work on the way back, half of force times distance (kJ/mol), a distorted molecule. Atoms in the order of the SMILES, hydrogens last

## C[Si](C)(C)C[C@@H](N)CC(=O)O

atom	x (Å)	y (Å)	z (Å)	dx (Å)	dy (Å)	dz (Å)	Fx (kJ/mol/Å)	Fy (kJ/mol/Å)	Fz (kJ/mol/Å)	work (kJ/mol)
C1	1.321	-1.065	1.837	-0.019	-0.036	-0.001	33.8	129.8	-302.8	2.5
Si2	-0.406	-0.894	1.042	-0.047	0.001	-0.027	132.2	12.5	109.6	4.6
C3	-1.368	0.452	1.894	-0.026	-0.014	0.015	279.8	82.5	-32.2	4.5
C4	-1.268	-2.492	1.252	-0.001	0.022	-0.032	-27.3	-136.6	165.9	4.1
C5	-0.144	-0.595	-0.749	0.036	0.020	0.045	-25.7	64.6	-39.2	0.7
C6	1.005	0.288	-1.194	0.061	-0.012	0.072	-218.8	6.5	-280.6	16.8
N7	0.913	0.343	-2.789	-0.019	-0.021	-0.047	292.6	747.1	393.8	19.9
C8	0.875	1.690	-0.728	0.046	-0.040	0.007	-195.4	151.7	-163.5	8.1
C9	-0.528	2.399	-1.047	-0.046	-0.035	0.004	39.1	131.0	168.1	2.9
O10	-1.058	3.162	-0.228	-0.017	0.015	0.032	104.1	-167.7	-139.0	4.4
O11	-1.011	2.255	-2.265	-0.046	0.019	0.018	140.0	-190.7	-140.8	6.3
H12	1.888	-0.102	1.777	-0.020	-0.001	0.025	-42.9	-59.4	-1.0	-0.4
H13	1.935	-1.814	1.302	0.008	0.010	-0.071	-30.5	16.2	42.4	1.5
H14	1.218	-1.279	2.830	-0.039	-0.018	-0.072	-7.5	-82.8	255.5	8.3
H15	-0.881	1.455	1.698	0.018	0.001	-0.059	-63.3	-98.2	35.8	1.7
H16	-2.300	0.457	1.455	0.046	-0.058	0.000	-221.3	24.2	-63.2	5.8
H17	-1.404	0.248	2.946	0.039	-0.019	-0.001	-18.6	3.8	50.8	0.4
H18	-1.493	-2.621	2.371	-0.048	0.102	0.032	60.6	-0.4	-131.2	3.6
H19	-0.696	-3.386	0.892	0.004	-0.038	0.024	-45.1	74.7	35.4	1.1
H20	-2.264	-2.529	0.842	-0.027	-0.042	0.058	-33.4	4.4	-54.6	1.2
H21	-0.043	-1.537	-1.233	-0.020	0.068	0.005	26.4	-109.0	-29.1	4.0
H22	-1.096	-0.237	-1.133	0.040	0.018	0.057	-14.2	41.1	-22.6	0.6
H23	1.907	-0.128	-0.868	0.013	-0.022	0.035	149.7	-62.3	22.1	-2.0
H24	1.843	0.847	-3.095	0.037	0.107	-0.003	-235.8	-160.9	36.6	13.0
H25	0.837	-0.497	-3.129	0.015	0.064	0.006	-15.7	-557.2	-234.1	18.7
H26	0.960	1.774	0.298	0.004	0.021	-0.047	28.7	4.6	206.0	4.7
H27	1.598	2.373	-1.165	-0.033	0.037	0.000	30.7	-8.1	-16.8	0.7
H28	-0.385	1.541	-2.777	-0.003	-0.042	-0.040	-122.4	138.8	128.9	5.3

Sum of the work: 142.8 kJ/mol. Energy above the relaxed shape: 142.6 kJ/mol